Computed bonds broken and formed (isolated molecules, 298.15 K, bond dissociation enthalpies in kJ/mol, machine-learned potential, ±2 kJ/mol)

CCc1coc(F)n1 + F -> FF + CCc1cocn1: ΔH 463 kJ/mol
  broken: F-C in CCc1coc(F)n1 549, F-H in F 570
  formed: F-F in FF 160, C-H in CCc1cocn1 496

CCc1coc(O)n1 + O -> Oc1coc(O)n1 + CC: ΔH 44 kJ/mol
  broken: C-C in CCc1coc(O)n1 464, O-H in O 496
  formed: C-O in Oc1coc(O)n1 493, C-H in CC 423